**Electron affinities of radicals, calculated (gas phase, 298.15 K, from a machine-learned potential, ±2 kJ/mol)**

radical: anion, electron affinity (kJ/mol)
- [CH2]C(=O)NC(CC(=C)C)N=O: C=C(C)CC(N=O)NC([CH2-])=O, 186.3